Calculated geometry and vibrations (isolated molecules, Å, at the energy minimum):

N#C[C@](O)(CN)Cc1cccs1, C8H10N2OS

Harmonic vibrations (cm^-1): 35, 69, 84, 110, 170, 176, 223, 276, 292, 311, 327, 397, 467, 498, 569, 579, 604, 633, 672, 700, 710, 743, 763, 854, 860, 871, 894, 923, 959, 1029, 1070, 1078, 1098, 1107, 1143, 1166, 1222, 1273, 1312, 1324, 1358, 1395, 1403, 1435, 1478, 1488, 1497, 1579, 1662, 2278, 3044, 3063, 3105, 3115, 3213, 3227, 3257, 3516, 3610, 3671
Zero-point energy: 108.6 kcal/mol
Entropy at 298.15 K (vibrations below 60 cm^-1 counted as 60): 451.5 J/(mol K)
Rotational constants (GHz): 1.436, 0.554, 0.493

22
N#C[C@](O)(CN)Cc1cccs1
C 0.5174 -1.3222 1.3551
H 2.8763 -1.4932 0.1404
C -2.7194 1.8428 -0.9166
H 2.5571 0.4132 1.9974
H -2.3291 -1.0399 0.7230
C -1.1739 -0.0932 -0.8314
C -0.0232 -1.0273 -1.0391
H -3.9758 1.0102 0.6256
O 2.0943 -1.8099 -0.3379
C -3.0975 0.9111 0.0072
C 1.6411 0.4908 0.1645
C 1.0686 -0.9245 0.0308
N 2.8215 0.4156 1.0207
C -2.2112 -0.1999 0.0549
H -3.2086 2.7674 -1.1704
H 0.4688 -0.8338 -1.9924
H 1.9529 0.8032 -0.8321
N 0.1070 -1.6052 2.3990
H 3.4274 1.2087 0.8730
H -0.3713 -2.0594 -1.0594
S -1.2901 1.3702 -1.7294
H 0.8676 1.1752 0.5172

N#C[C@](O)(CN)[N+](=O)[O-], C3H5N3O3

Harmonic vibrations (cm^-1): 39, 113, 143, 159, 242, 283, 312, 342, 420, 500, 506, 542, 631, 659, 734, 827, 850, 922, 981, 1063, 1111, 1220, 1270, 1346, 1373, 1410, 1464, 1502, 1632, 1671, 2309, 3063, 3132, 3538, 3605, 3631
Zero-point energy: 62.2 kcal/mol
Entropy at 298.15 K (vibrations below 60 cm^-1 counted as 60): 388.3 J/(mol K)
Rotational constants (GHz): 2.063, 1.633, 1.252

14
N#C[C@](O)(CN)[N+](=O)[O-]
N 0.8945 1.3257 -0.7277
N -0.7413 -1.7662 2.5327
H 0.8206 0.9690 1.3201
O -2.2936 -0.6604 -0.3195
H -0.7795 1.2997 0.6378
C 0.1893 0.8384 0.4441
H 1.4668 2.1257 -0.5081
H 1.5244 -0.6144 -0.7951
H 0.2666 1.5796 -1.4772
O 1.1167 -1.2813 -0.2134
C -0.0007 -0.6807 0.2660
C -0.4403 -1.3154 1.5130
O -0.8540 -0.9959 -1.9160
N -1.1694 -0.8238 -0.7568

N#C[C@](O)(CN)c1ccc(N)cc1, C9H11N3O

Harmonic vibrations (cm^-1): 27, 74, 114, 120, 174, 199, 244, 287, 288, 321, 331, 377, 410, 415, 452, 474, 535, 594, 602, 628, 641, 649, 714, 738, 830, 834, 849, 856, 933, 957, 972, 981, 1032, 1035, 1088, 1097, 1144, 1155, 1200, 1221, 1258, 1310, 1318, 1341, 1359, 1400, 1433, 1470, 1497, 1561, 1635, 1658, 1660, 1676, 2278, 3034, 3111, 3172, 3175, 3188, 3214, 3517, 3569, 3612, 3672, 3674
Zero-point energy: 122.1 kcal/mol
Entropy at 298.15 K (vibrations below 60 cm^-1 counted as 60): 455.1 J/(mol K)
Rotational constants (GHz): 1.757, 0.461, 0.417

24
N#C[C@](O)(CN)c1ccc(N)cc1
H -2.1634 0.9551 0.5320
H 1.2929 1.5688 -2.7646
C 0.3142 0.0815 0.1220
N -2.4268 0.8363 2.5957
C -1.8554 0.3175 1.3592
C -0.3221 0.4313 1.4476
H -3.3916 1.1028 2.4704
N 1.8164 -0.8644 -3.6859
H 2.3203 -0.1218 -4.1406
C 0.1269 -0.5121 2.5083
H 0.4007 -2.0354 0.4846
C 1.3524 -0.5483 -2.4092
H 1.2889 -2.5867 -1.7346
O 0.0122 1.7451 1.8144
N 0.3983 -1.2548 3.3526
C 0.5776 -1.2399 -0.2277
H 2.3162 -1.7358 -3.7427
C 0.5760 1.0869 -0.8049
H 0.3917 2.1161 -0.5352
C 1.0877 -1.5546 -1.4791
C 1.0900 0.7768 -2.0553
H -2.1278 -0.7144 1.1247
H -2.3916 0.1427 3.3316
H -0.6837 2.0074 2.4369

N#C[C@](O)(CO)C(=O)O, C4H5NO4

Harmonic vibrations (cm^-1): 78, 110, 129, 145, 231, 279, 323, 415, 424, 464, 482, 509, 560, 600, 616, 733, 788, 939, 1076, 1094, 1115, 1153, 1198, 1274, 1371, 1387, 1426, 1454, 1506, 1825, 2290, 3054, 3146, 3720, 3769, 3818
Zero-point energy: 62.2 kcal/mol
Entropy at 298.15 K (vibrations below 60 cm^-1 counted as 60): 390.1 J/(mol K)
Rotational constants (GHz): 1.889, 1.588, 1.297

14
N#C[C@](O)(CO)C(=O)O
O 0.8055 -0.3160 -1.8296
H 0.5508 -1.7744 0.2978
H -0.1108 -1.1742 1.8349
O -0.7846 1.1823 0.9845
C 0.0356 0.5300 -1.1543
C 0.1497 0.3475 0.3624
N 2.6066 0.9048 1.1299
O -1.4418 -1.4459 0.2583
H -1.0872 1.8081 0.3117
C -0.1733 -1.1008 0.7474
C 1.5270 0.6776 0.7855
H 0.6813 -0.1375 -2.7709
O -0.6790 1.3638 -1.6401
H -2.0797 -0.8654 0.6826

N#C[C@](O)(CO)[C@@H]1CO1, C5H7NO3

Harmonic vibrations (cm^-1): 79, 136, 152, 171, 255, 269, 322, 385, 426, 490, 502, 553, 590, 615, 766, 850, 907, 959, 1013, 1037, 1099, 1108, 1125, 1165, 1180, 1193, 1282, 1290, 1369, 1418, 1433, 1450, 1511, 1525, 2293, 3048, 3132, 3138, 3144, 3248, 3726, 3774
Zero-point energy: 77.4 kcal/mol
Entropy at 298.15 K (vibrations below 60 cm^-1 counted as 60): 383.8 J/(mol K)
Rotational constants (GHz): 2.129, 1.567, 1.136

16
N#C[C@](O)(CO)[C@@H]1CO1
H 0.2089 2.0328 0.5898
C 0.0859 -0.6373 0.8389
C 0.0407 -0.2176 -0.6250
O 0.3728 2.1520 -0.3528
H -2.0817 -0.7309 1.1063
O -0.3740 0.3659 1.7465
H 1.9484 0.7836 -0.3518
N 0.9277 -2.2532 -2.0315
C 0.5062 -1.3578 -1.4344
H -1.2983 1.0972 -0.9331
C -1.1323 -0.8517 1.6056
H 1.1544 1.1284 -1.9017
C 0.9902 0.9799 -0.8375
H 1.0028 -1.1320 1.1417
O -1.2535 0.1367 -1.0334
H -1.0984 -1.4962 2.4722

N#C[C@](O)(CO)CB(O)O, C4H8BNO4

Harmonic vibrations (cm^-1): 58, 70, 114, 140, 161, 193, 199, 270, 318, 341, 398, 437, 467, 493, 515, 584, 615, 697, 711, 734, 797, 863, 946, 1037, 1048, 1099, 1108, 1116, 1142, 1215, 1234, 1281, 1319, 1384, 1413, 1445, 1455, 1464, 1513, 2286, 3032, 3040, 3089, 3104, 3772, 3786, 3852, 3873
Zero-point energy: 86.1 kcal/mol
Entropy at 298.15 K (vibrations below 60 cm^-1 counted as 60): 431.0 J/(mol K)
Rotational constants (GHz): 2.249, 0.825, 0.772

18
N#C[C@](O)(CO)CB(O)O
H -1.6006 -1.3291 0.8449
O 0.1380 -2.4880 1.3917
C 0.4502 0.4626 -0.8495
O 0.2955 2.8402 -1.6570
O -1.6418 1.9877 -0.6466
H 0.3178 -0.1390 -1.7534
H -0.2711 3.6086 -1.7571
C 0.7453 -1.7280 0.3623
C 0.0136 -0.3945 0.3308
C 0.2827 0.3286 1.6007
H 1.8069 -1.5607 0.5532
H 1.5155 0.6790 -0.7643
N 0.5069 0.9088 2.5753
O -1.3804 -0.6362 0.2112
H 0.5586 -3.3463 1.4493
H 0.6140 -2.2022 -0.6126
H -1.9972 1.1890 -0.2424
B -0.3540 1.8194 -1.0366